Computed isomers (isolated molecules, 298.15 K):

C14H12FN (±0.7 kcal/mol):

isomer: ΔH relative to the lowest isomer listed (kcal/mol)
- N#Cc1ccc(/C=C/C=C/C=C/CF)cc1: 31.0
- Fc1ccc([C@H]2C[C@@H]2c2ccncc2)cc1: 17.1
- Fc1ccc(-c2ncccc2C2CC2)cc1: 16.8
- Fc1ccc(/C=C/Cc2ccncc2)cc1: 10.1
- C=CCc1ncccc1-c1ccc(F)cc1: 9.9
- FC/C=C/c1cccc(-c2ccncc2)c1: 9.8
- N=C(Cc1ccc(F)cc1)c1ccccc1: 1.6
- N=C(Cc1ccccc1)c1ccc(F)cc1: 0.0

C11H8F3NO3 (±0.8 kcal/mol):

- O=[N+]([O-])c1ccc(C=C=CCOC(F)(F)F)cc1: 118.1
- O=C[C@H](/C=C/c1ccc(C(F)(F)F)cc1)[N+](=O)[O-]: 101.6
- O=C/C=N/OC(=O)Cc1ccc(C(F)(F)F)cc1: 62.8
- N#CCOC(=O)OCc1ccc(C(F)(F)F)cc1: 26.1
- N#Cc1ccc(COC(=O)COC(F)(F)F)cc1: 25.9
- N#Cc1ccc(CC(=O)OCOC(F)(F)F)cc1: 20.3
- O=C(O)/C=N/C(=O)Cc1ccc(C(F)(F)F)cc1: 19.6
- O=C(O)[C@@H]1NC(=O)[C@@H]1c1ccc(C(F)(F)F)cc1: 12.5
- O=C(O)[C@H]1C(=O)N[C@@H]1c1ccc(C(F)(F)F)cc1: 11.8
- O=C1NC(=O)[C@H](C(F)(F)F)[C@H]1Oc1ccccc1: 10.9
- O=C1NC(=O)[C@H](c2ccccc2)[C@H]1OC(F)(F)F: 3.2
- O=C1NC(=O)[C@H](c2ccc(C(F)(F)F)cc2)[C@H]1O: 0.0

C11H8F3NO3 (±0.3 kcal/mol):

- O=C1NC(=O)[C@H](c2ccc(C(F)(F)F)cc2)[C@@H]1O: 2.0
- O=C1NC(=O)[C@H](c2ccc(C(F)(F)F)cc2)[C@H]1O: 0.0

C13H15NO2 (±0.3 kcal/mol):

- C=CC[C@H](O)/C=C\C(=O)c1ccc(N)cc1: 0.3
- C=CC[C@H](O)/C=C/C(=O)c1ccc(N)cc1: 0.0

C14H23N5O3 (±0.3 kcal/mol):

- C=C[C@H]1CCN(C(=C)C(N)=O)[C@@H](NC(=O)CC(N)=O)[C@H]1NC: 3.0
- C=C[C@H]1CCN(C(=C)C(N)=O)[C@H](NC(=O)CC(N)=O)[C@H]1NC: 2.6
- C=C[C@H]1CCN(C(=C)C(N)=O)[C@H](NC(=O)CC(N)=O)[C@@H]1NC: 0.5
- C=C[C@H]1CCN(C(=C)C(N)=O)[C@@H](NC(=O)CC(N)=O)[C@@H]1NC: 0.0

C5H8N2O3 (±0.2 kcal/mol):

- NC(=O)[C@H]1CC[C@H]1[N+](=O)[O-]: 2.6
- NC(=O)[C@H]1CC[C@@H]1[N+](=O)[O-]: 0.0

C7H8FNO3 (±0.2 kcal/mol):

- O=C1NC(=O)[C@H](CF)[C@@H]1[C@@H]1CO1: 1.1
- O=C1NC(=O)[C@H](CF)[C@@H]1[C@H]1CO1: 1.1
- O=C1NC(=O)[C@H](CF)[C@H]1[C@@H]1CO1: 0.2
- O=C1NC(=O)[C@H](CF)[C@H]1[C@H]1CO1: 0.0

C12H20N4O3S (±0.9 kcal/mol):

- CC(C)(C)N(O)[C@H]1CN[C@H]2CO[C@](S)(/C(C#N)=N/O)[C@@H]12: 71.7
- CO/N=C/[C@H]1COCC[C@@]1(CN)N(O)Cc1cscn1: 70.2
- CCO[C@]1([C@@H](O)/C=N/c2ncn[nH]2)C[C@H]1[C@H](CO)SC: 23.9
- O=S(=O)(Nc1cn(CC2CCCC2)nn1)[C@H]1CCOC1: 10.8
- O=S(=O)(c1nc[nH]n1)[C@]12CCCC[C@H]1CCN2CCO: 0.0